**Calculated isomers of C6H9BO4S (isolated molecules, 298.15 K, from a machine-learned potential, ±0.9 kJ/mol)**

isomer: relative enthalpy (kJ/mol)
C=C[C@@H](S/C=C/C(=O)O)B(O)O: 3.4
C=C[C@@H](S/C=C\C(=O)O)B(O)O: 0.0